Enthalpies of isomers, calculated (gas phase, 298.15 K):

C11H13NO5S (±1.2 kJ/mol)

isomer                              relative enthalpy (kJ/mol)
COc1ccc(CC(=O)O/N=C/S(C)(=O)=O)cc1  0.0
COc1ccc(CC(=O)O/N=C\S(C)(=O)=O)cc1  1.7

C7H7N3O3 (±2 kJ/mol)

isomer                   relative enthalpy (kJ/mol)
O=C(O)NC(=O)Nc1ccncc1    0.0
NC(=O)c1cc(C=O)nc(CO)n1  135.6
CC(=O)Nc1cnc(C(=O)O)cn1  64.3

C15H16O2 (±1.1 kJ/mol)

isomer                          relative enthalpy (kJ/mol)
C=C/C=C(\Oc1ccccc1)C(=O)C1CCC1  0.0
C=C/C=C(/Oc1ccccc1)C(=O)C1CCC1  8.2

C4H8BNO4 (±0.8 kJ/mol)

isomer                      relative enthalpy (kJ/mol)
CC(=O)O[C@@H]1C[N@]1B(O)O   8.2
CC(=O)O[C@@H]1C[N@@]1B(O)O  0.0

C13H20ClFN2O3S2 (±1.3 kJ/mol)

isomer                                             relative enthalpy (kJ/mol)
OCCc1nc([C@@H](O)CC[C@H]2CCO[C@@](F)(Cl)SCC2)ns1   0.0
OCCc1nc([C@@H](O)CC[C@@H]2CCO[C@](F)(Cl)SCC2)ns1   12.1
OCCc1nc([C@@H](O)CC[C@H]2CCO[C@](F)(Cl)SCC2)ns1    11.7
OCCc1nc([C@@H](O)CC[C@@H]2CCO[C@@](F)(Cl)SCC2)ns1  10.5

C16H27F3N2OS (±1.4 kJ/mol)

isomer                                                      relative enthalpy (kJ/mol)
C[C@@](CCN)(CC(N)=O)C[C@@H]1C[C@]2(C(F)(F)F)CCCC[C@H]2S1    13.9
C[C@@](CCN)(CC(N)=O)C[C@@H]1C[C@@]2(C(F)(F)F)CCCC[C@@H]2S1  16.8
C[C@@](CCN)(CC(N)=O)C[C@H]1C[C@@]2(C(F)(F)F)CCCC[C@@H]2S1   10.8
C[C@@](CCN)(CC(N)=O)C[C@@H]1C[C@]2(C(F)(F)F)CCCC[C@@H]2S1   0.0